A distorted molecule: calculated forces (eV/Å, ±0.009) and positions (Å); atoms in the order of the SMILES, hydrogens last

C[Si](C)(C)[C@@H]1C[C@@H]1c1ccccc1

Energy above the relaxed shape: 0.364 eV

31
forces, positions
C -0.031 -0.025 0.034 0.141 2.837 2.091
Si -0.010 0.095 0.066 0.170 1.600 0.689
C -0.510 3.881 4.607 0.394 2.515 -0.925
C 0.000 -0.020 0.013 1.593 0.417 0.946
C 0.006 -0.039 0.016 -1.487 0.745 0.707
C 0.000 0.024 -0.022 -1.746 -0.462 1.592
C -0.016 0.004 0.000 -1.804 -0.615 0.106
C -0.014 -0.001 0.018 -0.770 -1.390 -0.637
C 0.001 0.040 -0.018 -0.409 -1.000 -1.929
C 0.010 -0.006 -0.027 0.563 -1.693 -2.637
C 0.011 -0.006 0.007 1.188 -2.798 -2.066
C 0.011 -0.005 -0.010 0.823 -3.207 -0.789
C 0.014 -0.015 -0.001 -0.153 -2.509 -0.083
H 0.014 0.005 -0.006 1.068 3.410 2.133
H 0.016 -0.010 0.001 -0.683 3.544 1.975
H 0.001 0.014 -0.014 0.014 2.335 3.052
H -0.035 0.042 0.092 1.292 3.135 -0.902
H 0.537 -4.045 -4.862 0.475 1.906 -1.663
H 0.011 0.055 0.092 -0.456 3.172 -1.123
H 0.003 -0.008 -0.003 1.726 -0.255 0.098
H -0.003 0.008 -0.015 1.459 -0.194 1.841
H 0.005 0.010 -0.003 2.515 0.987 1.075
H -0.010 0.011 -0.002 -2.323 1.436 0.660
H 0.000 -0.006 -0.001 -2.672 -0.501 2.147
H 0.005 -0.005 0.007 -0.895 -0.889 2.103
H 0.003 -0.001 -0.002 -2.799 -0.695 -0.314
H 0.007 -0.008 0.006 -0.889 -0.136 -2.371
H -0.005 -0.003 0.010 0.837 -1.370 -3.633
H -0.013 0.006 0.006 1.951 -3.335 -2.613
H -0.006 0.008 0.000 1.298 -4.069 -0.341
H -0.002 0.002 0.011 -0.432 -2.832 0.910